## Heats of reaction, calculated (gas phase, 298.15 K, machine-learned potential, ±0.03 eV)

reaction: reaction enthalpy (eV); Gibbs energy of reaction (eV)
CC(C)(C)C=CC(F)(F)F + chlorine (ClCl) = CC(C)(C=CC(F)(F)F)CCl + hydrogen chloride (Cl): -1.199; -1.174
CC(C)(C)C=CC1CC1 + hydrogen chloride (Cl) = CC(C)(C)C(Cl)CC1CC1: -0.654; -0.178
CC(C)(C)C=CC=O + hydrogen peroxide (OO) = CC(C)(C)C=CC(=O)O + water (O): -3.764; -3.701
CC(C)(C)C=CCC#N + water (O) = CC(C)(C)CC(O)CC#N: -0.420; 0.077
CC(C)(C)C=CCC(=O)O + chlorine (ClCl) = CC(C)(C)C=CC(Cl)C(=O)O + hydrogen chloride (Cl): -1.112; -1.084
CC(C)(C)C=CCF + hydrogen bromide (Br) = CC(C)(C)CC(Br)CF: -0.684; -0.191